# Effects of one substituent, computed (isolated molecules, 298.15 K, from a machine-learned potential, ±0.02 eV)

## Addition of bromine to the C=C bond with BrBr

substituent: molecule; product; reaction enthalpy (eV)
- methylsulfonyl: CS(=O)(=O)C1=CC(=O)OC1=O; CS(=O)(=O)C1(Br)C(=O)OC(=O)C1Br; -0.771
- aminomethyl: NCC1=CC(=O)OC1=O; NCC1(Br)C(=O)OC(=O)C1Br; -0.747
- chloromethyl: O=C1C=C(CCl)C(=O)O1; O=C1OC(=O)C(Br)(CCl)C1Br; -0.699
- methylthio: CSC1=CC(=O)OC1=O; CSC1(Br)C(=O)OC(=O)C1Br; -0.561
- 4-cyanophenyl: N#Cc1ccc(C2=CC(=O)OC2=O)cc1; N#Cc1ccc(C2(Br)C(=O)OC(=O)C2Br)cc1; -0.532

## Bond dissociation enthalpy

substituent: molecule; product; bond dissociation enthalpy (eV)
- amino: Nc1ccc2ccc(F)cc2n1; Nc1ccc2[c]cc(F)cc2n1 + [H]; 4.903
- methylthio: CSc1ccc2ccc(F)cc2n1; CSc1ccc2[c]cc(F)cc2n1 + [H]; 4.911
- chloro: Fc1ccc2ccc(Cl)nc2c1; Fc1c[c]c2ccc(Cl)nc2c1 + [H]; 4.923
- carbamoyl: NC(=O)c1ccc2ccc(F)cc2n1; NC(=O)c1ccc2[c]cc(F)cc2n1 + [H]; 4.926
- nitro: O=[N+]([O-])c1ccc2ccc(F)cc2n1; O=[N+]([O-])c1ccc2[c]cc(F)cc2n1 + [H]; 4.936

## Deprotonation enthalpy

substituent: molecule; product; deprotonation enthalpy (eV)
- nitro: CC(=O)NCC(=O)C[N+](=O)[O-]; CC(=O)N[CH-]C(=O)C[N+](=O)[O-]; 14.677
- hydroxymethyl: CC(=O)NCC(=O)CCO; CC(=O)N[CH-]C(=O)CCO; 14.859
- mercapto: CC(=O)NCC(=O)CS; CC(=O)N[CH-]C(=O)CS; 14.929
- dimethoxyphosphoryl: COP(=O)(CC(=O)CNC(C)=O)OC; COP(=O)(CC(=O)[CH-]NC(C)=O)OC; 15.163
- tert-butyl: CC(=O)NCC(=O)CC(C)(C)C; CC(=O)N[CH-]C(=O)CC(C)(C)C; 15.193